**Conformers, computed (gas phase, atoms numbered as in the SMILES, hydrogens last, ±0.4 kJ/mol)**

**O=C(NOC(F)(F)F)NOC(F)(F)F**

conformer,shape,ΔE (kJ/mol)
1,O1-C2-N3-O4 21°; C2-N3-O4-C5 -116°; N3-O4-C5-F6 -63°; O1-C2-N9-O10 155°; C2-N9-O10-C11 123°,0.0
2,O1-C2-N3-O4 10°; C2-N3-O4-C5 91°; N3-O4-C5-F6 61°; O1-C2-N9-O10 -157°; C2-N9-O10-C11 -129°,9.1
3,O1-C2-N3-O4 -158°; C2-N3-O4-C5 -124°; N3-O4-C5-F6 -178°; O1-C2-N9-O10 -14°; C2-N9-O10-C11 -90°,9.5
4,O1-C2-N3-O4 -146°; C2-N3-O4-C5 -140°; N3-O4-C5-F6 -179°; O1-C2-N9-O10 -146°; C2-N9-O10-C11 -141°,9.6
5,O1-C2-N3-O4 14°; C2-N3-O4-C5 -115°; N3-O4-C5-F6 178°; O1-C2-N9-O10 14°; C2-N9-O10-C11 -115°,11.0

**O=C(NS)NC1CC1**

conformer,shape,ΔE (kJ/mol)
1,O1-C2-N3-S4 175°; C2-N3-S4-H10 -81°; O1-C2-N5-C6 9°; C2-N5-C6-C7 -78°,0.0
2,O1-C2-N3-S4 -1°; C2-N3-S4-H10 -73°; O1-C2-N5-C6 -161°; C2-N5-C6-C7 -154°,8.6
3,O1-C2-N3-S4 -175°; C2-N3-S4-H10 81°; O1-C2-N5-C6 -5°; C2-N5-C6-C7 38°,10.2
4,O1-C2-N3-S4 139°; C2-N3-S4-H10 113°; O1-C2-N5-C6 156°; C2-N5-C6-C7 -48°,17.3
5,O1-C2-N3-S4 -138°; C2-N3-S4-H10 -112°; O1-C2-N5-C6 -147°; C2-N5-C6-C7 -113°,23.7

**O=C(NS)N[C@H]1CO1**

conformer,shape,ΔE (kJ/mol)
1,O1-C2-N3-S4 171°; C2-N3-S4-H10 -81°; O1-C2-N5-C6 -12°; C2-N5-C6-C7 179°,0.0
2,O1-C2-N3-S4 178°; C2-N3-S4-H10 89°; O1-C2-N5-C6 -13°; C2-N5-C6-C7 -178°,0.1
3,O1-C2-N3-S4 0°; C2-N3-S4-H10 -67°; O1-C2-N5-C6 -157°; C2-N5-C6-C7 -149°; hydrogen bond N3-H···O8 2.27 Å,12.7
4,O1-C2-N3-S4 -144°; C2-N3-S4-H10 67°; O1-C2-N5-C6 -151°; C2-N5-C6-C7 43°,23.0
5,O1-C2-N3-S4 138°; C2-N3-S4-H10 -63°; O1-C2-N5-C6 142°; C2-N5-C6-C7 -155°,23.3

**O=C(NS)NCc1ccccc1**

conformer,shape,ΔE (kJ/mol)
1,O1-C2-N3-S4 175°; C2-N3-S4-H14 -81°; O1-C2-N5-C6 11°; C2-N5-C6-C7 89°; N5-C6-C7-C8 -72°,0.0
2,O1-C2-N3-S4 178°; C2-N3-S4-H14 -84°; O1-C2-N5-C6 13°; C2-N5-C6-C7 87°; N5-C6-C7-C8 -78°,0.1
3,O1-C2-N3-S4 170°; C2-N3-S4-H14 -80°; O1-C2-N5-C6 -10°; C2-N5-C6-C7 -89°; N5-C6-C7-C8 -102°,0.7
4,O1-C2-N3-S4 -176°; C2-N3-S4-H14 82°; O1-C2-N5-C6 -9°; C2-N5-C6-C7 -179°; N5-C6-C7-C8 90°,4.2
5,O1-C2-N3-S4 -1°; C2-N3-S4-H14 -67°; O1-C2-N5-C6 -161°; C2-N5-C6-C7 -78°; N5-C6-C7-C8 -38°,17.1

**O=C(NS)Nc1ccccc1**

conformer,shape,ΔE (kJ/mol)
1,O1-C2-N3-S4 179°; C2-N3-S4-H13 -88°; O1-C2-N5-C6 2°; C2-N5-C6-C7 175°,0.0
2,O1-C2-N3-S4 -1°; C2-N3-S4-H13 66°; O1-C2-N5-C6 -2°; C2-N5-C6-C7 170°,16.8
3,O1-C2-N3-S4 0°; C2-N3-S4-H13 -70°; O1-C2-N5-C6 179°; C2-N5-C6-C7 50°,17.7

**O=C(N[SiH3])NBr**

conformer,shape,ΔE (kJ/mol)
1,O1-C2-N3-Si4 1°; O1-C2-N5-Br6 153°,0.0
2,O1-C2-N3-Si4 1°; O1-C2-N5-Br6 16°,11.0
3,O1-C2-N3-Si4 -157°; O1-C2-N5-Br6 -136°,15.8
4,O1-C2-N3-Si4 158°; O1-C2-N5-Br6 11°,17.3